Conformers, computed (gas phase, atoms numbered as in the SMILES, hydrogens last, machine-learned potential, ±0.1 kcal/mol):

CC(=O)CCC(=C=O)C1CCC1:

conformer,shape,energy above the lowest (kcal/mol)
1,C1-C2-C4-C5 -156°; C2-C4-C5-C6 71°; C4-C5-C6-C7 9°; C5-C6-C9-C10 173°,0.00
2,C1-C2-C4-C5 -155°; C2-C4-C5-C6 70°; C4-C5-C6-C7 30°; C5-C6-C9-C10 61°,0.14
3,C1-C2-C4-C5 155°; C2-C4-C5-C6 -69°; C4-C5-C6-C7 -34°; C5-C6-C9-C10 46°,0.14
4,C1-C2-C4-C5 164°; C2-C4-C5-C6 -68°; C4-C5-C6-C7 -78°; C5-C6-C9-C10 174°,0.52
5,C1-C2-C4-C5 -172°; C2-C4-C5-C6 -173°; C4-C5-C6-C7 -88°; C5-C6-C9-C10 62°,0.63

C=C(F)CO/C=C/c1ccc(OC)cc1:

conformer,shape,energy above the lowest (kcal/mol)
1,C1-C2-C4-O5 0°; C2-C4-O5-C6 -179°; C4-O5-C6-C7 -1°; C6-C7-C8-C9 158°; C10-C11-O12-C13 0°,0.00
2,C1-C2-C4-O5 -2°; C2-C4-O5-C6 -178°; C4-O5-C6-C7 -3°; C6-C7-C8-C9 150°; C10-C11-O12-C13 179°,0.15
3,C1-C2-C4-O5 1°; C2-C4-O5-C6 84°; C4-O5-C6-C7 -9°; C6-C7-C8-C9 -27°; C10-C11-O12-C13 180°,0.48
4,C1-C2-C4-O5 1°; C2-C4-O5-C6 84°; C4-O5-C6-C7 -8°; C6-C7-C8-C9 151°; C10-C11-O12-C13 180°,0.55
5,C1-C2-C4-O5 128°; C2-C4-O5-C6 -79°; C4-O5-C6-C7 4°; C6-C7-C8-C9 31°; C10-C11-O12-C13 0°,1.39

CC(=O)C[C@@H]1CCC=C[C@H]1C=O:

conformer,shape,energy above the lowest (kcal/mol)
1,C1-C2-C4-C5 171°; C2-C4-C5-C6 -72°; C9-C10-C11-O12 -132°,0.00
2,C1-C2-C4-C5 -153°; C2-C4-C5-C6 -157°; C9-C10-C11-O12 -131°,0.32
3,C1-C2-C4-C5 89°; C2-C4-C5-C6 177°; C9-C10-C11-O12 113°,0.42
4,C1-C2-C4-C5 -173°; C2-C4-C5-C6 63°; C9-C10-C11-O12 127°,0.60
5,C1-C2-C4-C5 -57°; C2-C4-C5-C6 -64°; C9-C10-C11-O12 124°,0.73

CS(=O)(=O)C[P@@H]CO:

conformer,shape,energy above the lowest (kcal/mol)
1,C1-S2-C5-P6 -53°; S2-C5-P6-C7 -46°; C5-P6-C7-O8 66°; P6-C7-O8-H17 -80°; hydrogen bond O8-H···O4 1.86 Å,0.00
2,C1-S2-C5-P6 -178°; S2-C5-P6-C7 -64°; C5-P6-C7-O8 76°; P6-C7-O8-H17 -66°; hydrogen bond O8-H···O4 1.87 Å,0.34
3,C1-S2-C5-P6 -169°; S2-C5-P6-C7 -45°; C5-P6-C7-O8 -57°; P6-C7-O8-H17 89°; hydrogen bond O8-H···O3 1.98 Å,0.35
4,C1-S2-C5-P6 62°; S2-C5-P6-C7 80°; C5-P6-C7-O8 -95°; P6-C7-O8-H17 65°; hydrogen bond O8-H···O4 1.93 Å,0.75
5,C1-S2-C5-P6 -177°; S2-C5-P6-C7 82°; C5-P6-C7-O8 -95°; P6-C7-O8-H17 64°; hydrogen bond O8-H···O4 1.94 Å,2.30

COC[C@@]1(N)CCc2nn([Si](C)(C)C)nc2[C@@]1(C(=O)O)[N+](=O)[O-]:

conformer,shape,energy above the lowest (kcal/mol)
1,C1-O2-C3-C4 -162°; O2-C3-C4-N5 -165°; C3-C4-N5-H29 179°; N9-N10-Si11-C12 -166°; C16-C17-C18-O19 -140°; hydrogen bond N5-H···O19 2.17 Å; hydrogen bond O20-H···N15 1.84 Å,0.00
2,C1-O2-C3-C4 166°; O2-C3-C4-N5 46°; C3-C4-N5-H29 -55°; N9-N10-Si11-C12 -12°; C16-C17-C18-O19 -107°; hydrogen bond N5-H···O19 2.18 Å,1.36
3,C1-O2-C3-C4 -180°; O2-C3-C4-N5 -52°; C3-C4-N5-H29 -56°; N9-N10-Si11-C12 -67°; C16-C17-C18-O19 -112°; hydrogen bond N5-H···O19 2.10 Å,1.66
4,C1-O2-C3-C4 175°; O2-C3-C4-N5 -68°; C3-C4-N5-H29 -58°; N9-N10-Si11-C12 167°; C16-C17-C18-O19 119°; hydrogen bond N5-H···O23 2.23 Å,2.80
5,C1-O2-C3-C4 176°; O2-C3-C4-N5 -67°; C3-C4-N5-H29 62°; N9-N10-Si11-C12 -114°; C16-C17-C18-O19 -55°; hydrogen bond N5-H···O22 2.20 Å,3.42

COC[C@@]1(N)CCc2nn([Si](C)(C)C)nc2[C@]1(C(=O)O)[N+](=O)[O-]:

conformer,shape,energy above the lowest (kcal/mol)
1,C1-O2-C3-C4 172°; O2-C3-C4-N5 -69°; C3-C4-N5-H29 -57°; N9-N10-Si11-C12 -175°; C16-C17-C18-O19 148°; hydrogen bond N5-H···O19 2.25 Å; hydrogen bond O20-H···N15 1.82 Å,0.00
2,C1-O2-C3-C4 88°; O2-C3-C4-N5 -80°; C3-C4-N5-H29 169°; N9-N10-Si11-C12 9°; C16-C17-C18-O19 147°; hydrogen bond N5-H···O19 2.25 Å; hydrogen bond O20-H···N15 1.83 Å,0.86
3,C1-O2-C3-C4 164°; O2-C3-C4-N5 48°; C3-C4-N5-H29 -57°; N9-N10-Si11-C12 -18°; C16-C17-C18-O19 21°; hydrogen bond N5-H···O23 2.19 Å,2.17
4,C1-O2-C3-C4 177°; O2-C3-C4-N5 61°; C3-C4-N5-H29 -180°; N9-N10-Si11-C12 155°; C16-C17-C18-O19 -175°; hydrogen bond N5-H···O22 2.20 Å; hydrogen bond O20-H···N15 1.83 Å,2.76
5,C1-O2-C3-C4 180°; O2-C3-C4-N5 -53°; C3-C4-N5-H29 -55°; N9-N10-Si11-C12 -36°; C16-C17-C18-O19 96°,4.14